A distorted molecule: calculated positions (Å), relaxed positions (Å), forces (eV/Å, ±0.009) and work on the way back, half of force times distance (eV); atoms in the order of the SMILES, hydrogens last

**CP(C)CC(=O)C=[N+]=[N-]**

C1: at (1.932, -1.342, -0.071); relaxed (1.964, -1.286, -0.088); force (2.729, 2.292, -2.150); work (0.126)
P2: at (1.443, 0.291, -0.831); relaxed (1.489, 0.313, -0.847); force (0.803, -0.994, -0.600); work (0.012)
C3: at (1.173, 1.256, 0.646); relaxed (1.149, 1.273, 0.682); force (1.303, -0.791, 2.480); work (0.022)
C4: at (-0.308, -0.109, -1.416); relaxed (-0.238, -0.087, -1.428); force (1.977, 3.968, 1.133); work (0.106)
C5: at (-1.127, -0.501, -0.335); relaxed (-1.189, -0.466, -0.330); force (-2.859, 3.625, 0.323); work (0.153)
O6: at (-1.169, -1.495, 0.288); relaxed (-1.169, -1.561, 0.211); force (0.748, -3.632, 1.309); work (0.069)
C7: at (-2.101, 0.570, 0.062); relaxed (-2.112, 0.579, 0.083); force (0.844, 2.011, -1.727); work (-0.014)
N8: at (-2.887, 0.265, 0.994); relaxed (-2.917, 0.277, 1.076); force (-5.667, -2.970, 7.869); work (0.390)
N9: at (-3.573, -0.140, 1.939); relaxed (-3.570, -0.062, 1.928); force (4.192, 2.445, -5.939); work (0.134)
H10: at (2.881, -1.173, 0.453); relaxed (2.916, -1.146, 0.427); force (-0.030, 0.101, -0.233); work (0.004)
H11: at (2.142, -2.023, -0.882); relaxed (2.110, -2.030, -0.870); force (-0.298, -0.459, 0.054); work (0.007)
H12: at (1.274, -1.625, 0.632); relaxed (1.216, -1.652, 0.612); force (-2.587, -1.486, 2.114); work (0.074)
H13: at (0.520, 0.775, 1.392); relaxed (0.525, 0.730, 1.393); force (0.305, -0.087, -0.154); work (0.003)
H14: at (0.717, 2.165, 0.439); relaxed (0.672, 2.221, 0.436); force (-0.747, 1.830, -0.617); work (0.069)
H15: at (2.161, 1.504, 1.177); relaxed (2.106, 1.494, 1.155); force (-1.307, -0.506, -0.939); work (0.049)
H16: at (-0.565, 0.833, -1.927); relaxed (-0.602, 0.772, -1.991); force (-0.460, -0.663, 0.202); work (0.022)
H17: at (-0.148, -0.851, -2.044); relaxed (-0.138, -0.931, -2.111); force (0.628, -3.394, -3.207); work (0.246)
H18: at (-2.235, 1.619, -0.309); relaxed (-2.212, 1.562, -0.339); force (0.425, -1.293, 0.081); work (0.041)

Sum of the work: 1.514 eV. Energy above the relaxed shape: 1.549 eV